Distorted molecules: calculated positions (Å) and forces (eV/Å, ±0.009); atoms in the order of the SMILES, hydrogens last

CO[C@](O)(C#N)Cc1ccccc1

Energy above the relaxed shape: 0.583 eV

| atom | x (Å) | y (Å) | z (Å) | Fx (eV/Å) | Fy (eV/Å) | Fz (eV/Å) |
| --- | --- | --- | --- | --- | --- | --- |
| C1 | 1.275 | 1.177 | 2.699 | 1.988 | -0.695 | -1.009 |
| O2 | 1.151 | 0.240 | 1.610 | -1.227 | 0.178 | 0.188 |
| C3 | -0.135 | -0.412 | 1.574 | 2.568 | -1.273 | 1.816 |
| O4 | -1.189 | 0.413 | 1.566 | -1.090 | 1.636 | -1.742 |
| C5 | -0.240 | -1.194 | 2.883 | -0.010 | 1.087 | -2.370 |
| N6 | -0.295 | -1.873 | 3.798 | -0.053 | -0.982 | 1.540 |
| C7 | -0.052 | -1.380 | 0.403 | -0.736 | -0.897 | 0.747 |
| C8 | -0.129 | -0.669 | -0.871 | -2.221 | 0.803 | -2.161 |
| C9 | -1.427 | -0.485 | -1.508 | 3.633 | 1.098 | -0.822 |
| C10 | -1.522 | 0.237 | -2.711 | 0.632 | -0.646 | 0.909 |
| C11 | -0.361 | 0.783 | -3.278 | 0.278 | 0.979 | -0.534 |
| C12 | 0.894 | 0.698 | -2.643 | -2.375 | -2.098 | 0.886 |
| C13 | 0.978 | -0.109 | -1.475 | -1.022 | 1.400 | -1.244 |
| H14 | 2.261 | 1.648 | 2.500 | -0.670 | -0.292 | 0.443 |
| H15 | 0.533 | 1.920 | 2.675 | -1.090 | 0.854 | -0.076 |
| H16 | 1.274 | 0.652 | 3.644 | 0.049 | -0.074 | 0.284 |
| H17 | -1.242 | 0.773 | 0.638 | -0.111 | -0.343 | 1.234 |
| H18 | -0.907 | -2.056 | 0.498 | 0.013 | 0.064 | 0.000 |
| H19 | 0.825 | -2.004 | 0.495 | 0.383 | 0.092 | 0.096 |
| H20 | -2.247 | -0.919 | -1.072 | -1.950 | -0.942 | 0.916 |
| H21 | -2.487 | 0.312 | -3.186 | 0.018 | 0.168 | -0.172 |
| H22 | -0.442 | 1.361 | -4.224 | 0.049 | -0.548 | 0.789 |
| H23 | 1.753 | 1.074 | -3.102 | 1.110 | 0.667 | -0.465 |
| H24 | 1.872 | -0.182 | -0.963 | 1.834 | -0.236 | 0.748 |

CC[C@H]1CC[C@H]1CC

Energy above the relaxed shape: 1.749 eV

| atom | x (Å) | y (Å) | z (Å) | Fx (eV/Å) | Fy (eV/Å) | Fz (eV/Å) |
| --- | --- | --- | --- | --- | --- | --- |
| C1 | -1.766 | -0.894 | -1.827 | -4.508 | -0.565 | 0.513 |
| C2 | -0.366 | -0.582 | -1.808 | 1.738 | -5.068 | -0.195 |
| C3 | 0.287 | -1.001 | -0.532 | 1.360 | -2.185 | 2.530 |
| C4 | 1.874 | -0.749 | -0.350 | -3.277 | -0.329 | 1.636 |
| C5 | 1.593 | -0.442 | 1.154 | -2.831 | -4.343 | -0.211 |
| C6 | 0.022 | -0.255 | 0.869 | 4.435 | 1.729 | -5.044 |
| C7 | -0.235 | 1.190 | 0.565 | -2.305 | 0.303 | 3.165 |
| C8 | -0.346 | 1.905 | 1.953 | -0.632 | 3.507 | -2.691 |
| H9 | -2.321 | -0.677 | -2.751 | 0.428 | 0.468 | 0.082 |
| H10 | -2.060 | -1.933 | -1.674 | 0.763 | -0.403 | 0.048 |
| H11 | -2.351 | -0.426 | -0.998 | 0.534 | 0.176 | -0.571 |
| H12 | 0.126 | -1.180 | -2.638 | -0.234 | 0.970 | 0.723 |
| H13 | -0.214 | 0.385 | -1.920 | 0.849 | 4.563 | -0.972 |
| H14 | 0.093 | -2.100 | -0.252 | 0.234 | 1.272 | -0.931 |
| H15 | 2.500 | -1.571 | -0.544 | 0.791 | -0.897 | -0.325 |
| H16 | 2.108 | 0.077 | -0.936 | 0.807 | 1.563 | -0.825 |
| H17 | 1.640 | -1.450 | 1.757 | 0.435 | 1.926 | -0.984 |
| H18 | 2.051 | 0.323 | 1.661 | 1.270 | 1.724 | 1.106 |
| H19 | -0.713 | -0.615 | 1.437 | -2.461 | -1.755 | 2.560 |
| H20 | 0.502 | 1.618 | -0.017 | 1.695 | 0.907 | -1.118 |
| H21 | -1.183 | 1.364 | 0.067 | -0.200 | -0.252 | -0.290 |
| H22 | -1.115 | 1.545 | 2.583 | -0.644 | -0.665 | 0.562 |
| H23 | 0.583 | 1.937 | 2.408 | 1.766 | -0.523 | 1.285 |
| H24 | -0.536 | 3.067 | 1.839 | -0.016 | -2.123 | -0.052 |